**Computed reaction energies (isolated molecules, 298.15 K, ±0.02 eV)**

| reaction | ΔH (eV) |
| --- | --- |
| C=C(O)COc1ccccc1 + ClCl (chlorine) = C=C(O)C(Cl)Oc1ccccc1 + Cl (hydrogen chloride) | -1.308 |
| C=C(O)CS + C (methane) = C=CO (vinyl alcohol) + CCS | 0.331 |
| C=C(O)CS(C)(=O)=O + C (methane) = C=CO (vinyl alcohol) + CCS(C)(=O)=O | 0.364 |
| C=C(O)CS(C)=O + [H][H] (hydrogen) = CC(O)CS(C)=O | -1.073 |